**Calculated bonds broken and formed (isolated molecules, 298.15 K, bond dissociation enthalpies in kJ/mol, ±1.9 kJ/mol)**

CC(C)(C)CCN + O (water) → CC(C)(C)C(O)CN + [H][H] (hydrogen): ΔH 64.5 kJ/mol
  broken: C-H in CC(C)(C)CCN 416.8, O-H in O (water) 496.4
  formed: C-O in CC(C)(C)C(O)CN 413.3, H-H in [H][H] (hydrogen) 435.4